# Enthalpies of homolysis, calculated (gas phase, 298.15 K, some bonds left out, ±1.9 kJ/mol)

## CN(C)C(=O)C1CC1

{"bond": "C-N", "radicals_formed": "methyl radical ([CH3]) + C[N]C(=O)C1CC1", "enthalpy_of_homolysis_kj_per_mol": 364}
{"bond": "C-N", "radicals_formed": "C[N]C + O=[C]C1CC1", "enthalpy_of_homolysis_kj_per_mol": 374}
{"bond": "C-H", "radicals_formed": "[CH2]N(C)C(=O)C1CC1 + hydrogen atom ([H])", "enthalpy_of_homolysis_kj_per_mol": 385}
{"bond": "C-C", "radicals_formed": "CN(C)[C]=O + [CH]1CC1", "enthalpy_of_homolysis_kj_per_mol": 399}
{"bond": "C-H", "radicals_formed": "CN(C)C(=O)[C]1CC1 + hydrogen atom ([H])", "enthalpy_of_homolysis_kj_per_mol": 442}
{"bond": "C-H", "radicals_formed": "CN(C)C(=O)C1[CH]C1 + hydrogen atom ([H])", "enthalpy_of_homolysis_kj_per_mol": 456}

## CP(C)C(=O)C1CC1

{"bond": "C-P", "radicals_formed": "C[P]C + O=[C]C1CC1", "enthalpy_of_homolysis_kj_per_mol": 271}
{"bond": "C-P", "radicals_formed": "methyl radical ([CH3]) + C[P]C(=O)C1CC1", "enthalpy_of_homolysis_kj_per_mol": 304}
{"bond": "C-C", "radicals_formed": "CP(C)[C]=O + [CH]1CC1", "enthalpy_of_homolysis_kj_per_mol": 372}
{"bond": "C-H", "radicals_formed": "[CH2]P(C)C(=O)C1CC1 + hydrogen atom ([H])", "enthalpy_of_homolysis_kj_per_mol": 405}
{"bond": "C-H", "radicals_formed": "CP(C)C(=O)[C]1CC1 + hydrogen atom ([H])", "enthalpy_of_homolysis_kj_per_mol": 440}
{"bond": "C-H", "radicals_formed": "CP(C)C(=O)C1[CH]C1 + hydrogen atom ([H])", "enthalpy_of_homolysis_kj_per_mol": 464}

## CS(=O)(=O)C(=O)C1CC1

{"bond": "C-S", "radicals_formed": "C[S](=O)=O + O=[C]C1CC1", "enthalpy_of_homolysis_kj_per_mol": 251}
{"bond": "C-S", "radicals_formed": "methyl radical ([CH3]) + O=C(C1CC1)[S](=O)=O", "enthalpy_of_homolysis_kj_per_mol": 291}
{"bond": "C-H", "radicals_formed": "CS(=O)(=O)C(=O)[C]1CC1 + hydrogen atom ([H])", "enthalpy_of_homolysis_kj_per_mol": 438}
{"bond": "C-H", "radicals_formed": "[CH2]S(=O)(=O)C(=O)C1CC1 + hydrogen atom ([H])", "enthalpy_of_homolysis_kj_per_mol": 440}
{"bond": "C-H", "radicals_formed": "CS(=O)(=O)C(=O)C1[CH]C1 + hydrogen atom ([H])", "enthalpy_of_homolysis_kj_per_mol": 460}

## CSC(=O)C1CC1

{"bond": "C-S", "radicals_formed": "C[S] + O=[C]C1CC1", "enthalpy_of_homolysis_kj_per_mol": 317}
{"bond": "C-S", "radicals_formed": "methyl radical ([CH3]) + O=C([S])C1CC1", "enthalpy_of_homolysis_kj_per_mol": 325}
{"bond": "C-C", "radicals_formed": "CS[C]=O + [CH]1CC1", "enthalpy_of_homolysis_kj_per_mol": 397}
{"bond": "C-H", "radicals_formed": "[CH2]SC(=O)C1CC1 + hydrogen atom ([H])", "enthalpy_of_homolysis_kj_per_mol": 399}
{"bond": "C-H", "radicals_formed": "CSC(=O)[C]1CC1 + hydrogen atom ([H])", "enthalpy_of_homolysis_kj_per_mol": 447}
{"bond": "C-H", "radicals_formed": "CSC(=O)C1[CH]C1 + hydrogen atom ([H])", "enthalpy_of_homolysis_kj_per_mol": 458}